Calculated positions (Å) and forces (eV/Å, ±0.009), one bond to hydrogen stretched or pressed. Atoms in the order of the SMILES, hydrogens last

molecule	bond	relaxed length (Å)	length (Å)	force on H, away from its neighbour (eV/Å)	energy above the relaxed shape (eV)
CCC(=O)[C@H](O)OC	C8–H17	1.09	1.21	-2.65	0.16
CN(C)c1cccc(CBr)c1	C1–H13	1.09	1.00	3.77	0.15
O=[N+]([O-])c1ccc([C@H]2N[C@H]2B(O)O)cc1	C8–H18	1.08	1.18	-2.70	0.16
CN(C)/C=C\c1cccc(-c2ccc(F)cc2)c1	C17–H33	1.09	1.19	-2.80	0.17
C=C(C)CSSCC1CCC1	C9–H22	1.09	0.96	6.36	0.36
CC(=O)c1ccc([N+](=O)[O-])cc1	C11–H18	1.07	1.29	-4.32	0.57
Nc1ccc([C@H](CCO)N=O)cc1	C6–H18	1.09	1.20	-2.62	0.16

CCC(=O)[C@H](O)OC

18
positions, forces
C -0.34 2.30 1.74 -0.01 0.01 0.00
C -0.36 0.88 1.22 0.01 -0.01 -0.01
C 0.61 0.64 0.11 0.00 0.01 0.02
O 1.35 1.49 -0.34 0.00 0.01 -0.01
C 0.66 -0.77 -0.51 0.05 -0.02 -0.01
O 1.68 -0.85 -1.44 -0.01 0.02 0.03
O -0.62 -0.96 -1.05 0.02 -0.13 -0.10
C -0.78 -2.25 -1.60 1.53 -0.24 -1.76
H 0.65 2.56 2.13 -0.01 0.00 0.00
H -1.07 2.43 2.54 0.01 0.00 0.00
H -0.57 3.00 0.95 0.00 0.00 0.00
H -0.13 0.15 2.01 0.00 0.00 0.00
H -1.34 0.59 0.85 -0.01 0.00 0.00
H 0.84 -1.53 0.26 -0.01 0.01 -0.01
H 1.92 0.06 -1.65 0.00 -0.01 0.00
H -0.60 -3.02 -0.84 0.08 -0.01 -0.07
H -0.02 -2.43 -2.52 -1.69 0.36 2.01
H -1.80 -2.32 -1.95 0.04 0.01 -0.09

CN(C)c1cccc(CBr)c1

23
positions, forces
C -0.33 2.55 -0.16 1.31 -2.87 1.60
N -0.67 1.39 -0.96 0.02 -0.08 0.04
C -1.94 1.46 -1.65 0.03 0.00 0.05
C -0.26 0.15 -0.50 -0.03 0.02 -0.03
C -0.81 -1.04 -1.00 0.00 -0.03 0.00
C -0.36 -2.28 -0.56 0.01 0.01 0.02
C 0.64 -2.38 0.40 -0.01 -0.02 -0.02
C 1.20 -1.21 0.91 0.01 -0.01 0.01
C 2.27 -1.28 1.94 0.00 0.01 0.00
Br 1.53 -1.16 3.76 -0.01 0.00 0.00
C 0.75 0.03 0.48 0.03 0.01 0.03
H -0.74 2.50 0.85 0.03 -0.06 0.05
H -0.69 3.36 -0.62 -1.38 3.06 -1.72
H 0.75 2.67 -0.09 0.00 -0.05 0.04
H -2.13 2.49 -1.93 0.00 0.02 -0.01
H -1.92 0.87 -2.56 0.00 0.00 -0.01
H -2.77 1.10 -1.03 0.01 0.00 0.00
H -1.60 -1.01 -1.74 0.01 0.00 0.01
H -0.81 -3.17 -0.97 0.00 -0.01 0.00
H 0.99 -3.34 0.74 0.00 0.01 0.00
H 2.80 -2.23 1.92 0.00 -0.01 0.00
H 2.97 -0.46 1.87 0.00 0.01 0.00
H 1.19 0.92 0.92 0.00 -0.01 -0.01

O=[N+]([O-])c1ccc([C@H]2N[C@H]2B(O)O)cc1

24
positions, forces
O 2.88 -2.49 -2.67 -0.01 0.01 0.01
N 2.50 -2.69 -1.53 0.01 0.00 -0.02
O 2.66 -3.74 -0.92 0.00 -0.02 0.02
C 1.81 -1.60 -0.84 0.00 0.03 -0.03
C 1.36 -1.81 0.46 0.01 0.01 -0.02
C 0.70 -0.77 1.10 -0.02 0.00 0.03
C 0.50 0.45 0.46 0.05 0.05 0.06
C -0.21 1.55 1.18 1.09 0.80 2.07
N -0.88 2.56 0.37 0.07 0.03 0.06
C -1.71 1.64 1.19 0.03 0.00 0.06
B -2.57 0.64 0.34 0.00 -0.01 -0.01
O -3.37 -0.26 0.97 -0.01 -0.01 0.00
O -2.50 0.68 -1.02 -0.02 -0.01 0.02
C 0.96 0.63 -0.84 -0.01 0.02 0.01
C 1.62 -0.40 -1.50 0.00 -0.01 0.00
H 1.53 -2.76 0.94 0.00 -0.02 0.01
H 0.33 -0.91 2.11 0.01 0.00 0.00
H 0.32 1.91 2.17 -1.20 -0.85 -2.26
H -0.80 3.47 0.81 0.00 -0.02 -0.02
H -2.12 2.04 2.11 -0.01 0.00 0.00
H -3.84 -0.81 0.35 0.00 0.00 0.00
H -1.92 1.40 -1.29 0.02 0.02 -0.01
H 0.80 1.58 -1.34 0.01 0.00 0.00
H 1.99 -0.28 -2.51 0.00 0.00 0.01

CN(C)/C=C\c1cccc(-c2ccc(F)cc2)c1

34
positions, forces
C 3.09 -2.87 0.26 -0.02 -0.01 0.05
N 1.75 -2.31 0.30 0.00 0.00 -0.03
C 1.44 -1.76 1.62 0.01 0.02 0.02
C 0.78 -3.16 -0.25 0.01 0.00 0.00
C -0.52 -2.89 -0.48 -0.03 0.01 0.00
C -1.25 -1.64 -0.34 0.01 -0.01 0.00
C -2.64 -1.67 -0.20 0.00 -0.01 0.00
C -3.37 -0.50 -0.09 -0.02 0.01 0.01
C -2.73 0.74 -0.13 -0.01 -0.02 -0.01
C -1.35 0.80 -0.29 -0.01 0.00 0.00
C -0.65 2.11 -0.35 -0.08 -0.03 0.08
C 0.42 2.31 -1.23 -0.01 0.00 0.01
C 1.07 3.53 -1.28 0.02 0.04 0.00
C 0.65 4.55 -0.45 0.05 -0.01 -0.05
F 1.28 5.74 -0.50 -0.02 -0.02 0.01
C -0.40 4.39 0.43 -0.11 0.04 0.12
C -1.05 3.16 0.47 -1.94 -0.36 1.66
C -0.62 -0.39 -0.39 -0.01 -0.01 -0.01
H 3.32 -3.20 -0.74 0.01 -0.01 -0.03
H 3.21 -3.71 0.96 0.00 0.01 -0.01
H 3.81 -2.09 0.54 0.01 0.01 0.00
H 2.15 -0.96 1.84 -0.01 -0.01 0.00
H 0.44 -1.35 1.64 0.01 -0.01 0.00
H 1.52 -2.53 2.39 0.00 -0.01 0.00
H 1.15 -4.14 -0.53 0.00 0.00 0.00
H -1.10 -3.73 -0.85 0.01 0.00 0.01
H -3.15 -2.63 -0.18 0.00 0.00 0.00
H -4.45 -0.54 0.01 0.02 0.00 -0.01
H -3.31 1.65 -0.07 0.00 0.00 0.00
H 0.73 1.51 -1.88 -0.01 0.00 0.00
H 1.89 3.71 -1.96 -0.01 -0.01 0.01
H -0.70 5.21 1.07 0.01 -0.01 -0.02
H -1.94 3.00 1.25 2.10 0.39 -1.81
H 0.45 -0.35 -0.50 0.01 0.00 0.00

C=C(C)CSSCC1CCC1

27
positions, forces
C -1.07 1.97 -1.05 0.00 0.01 0.01
C -1.98 1.65 -0.12 0.01 0.02 -0.01
C -3.08 0.67 -0.36 -0.02 0.01 -0.01
C -1.91 2.27 1.24 0.00 0.01 0.00
S -1.45 1.09 2.56 -0.01 0.00 0.01
S 0.46 0.60 2.08 0.00 0.00 -0.01
C 0.26 -0.88 1.03 -0.03 0.01 0.03
C 1.63 -1.29 0.53 0.02 0.05 -0.08
C 1.70 -2.43 -0.51 -1.11 5.64 -2.06
C 2.85 -1.66 -1.19 -0.07 0.06 -0.01
C 2.35 -0.38 -0.49 0.02 0.00 0.02
H -0.28 2.68 -0.85 0.00 -0.01 0.00
H -1.11 1.53 -2.04 0.00 -0.01 0.00
H -4.05 1.15 -0.25 0.00 -0.01 0.00
H -3.02 0.25 -1.36 0.00 0.00 0.00
H -3.03 -0.14 0.37 0.00 -0.01 0.00
H -2.89 2.63 1.56 0.00 0.00 0.00
H -1.20 3.10 1.27 0.00 -0.01 0.00
H -0.20 -1.66 1.62 0.00 0.01 -0.01
H -0.39 -0.62 0.19 0.01 0.00 0.00
H 2.29 -1.51 1.37 0.00 -0.01 0.00
H 1.87 -3.32 -0.20 1.16 -5.88 2.13
H 0.81 -2.43 -1.14 -0.02 0.10 -0.03
H 3.82 -1.97 -0.80 0.02 -0.01 0.01
H 2.90 -1.66 -2.28 0.00 0.01 0.01
H 1.62 0.15 -1.11 0.00 0.00 0.01
H 3.09 0.33 -0.12 0.00 0.02 0.00

CC(=O)c1ccc([N+](=O)[O-])cc1

19
positions, forces
C 2.66 -1.00 -1.45 -0.01 -0.03 0.00
C 1.82 0.25 -1.36 0.01 0.05 -0.02
O 2.13 1.26 -1.95 -0.02 -0.04 0.02
C 0.59 0.23 -0.50 0.00 0.02 -0.01
C -0.18 1.39 -0.43 -0.01 0.03 0.00
C -1.33 1.42 0.35 0.04 -0.01 -0.03
C -1.68 0.28 1.06 -0.08 -0.19 0.14
N -2.89 0.30 1.89 -0.03 -0.06 0.04
O -3.19 -0.72 2.49 -0.07 0.06 0.03
O -3.53 1.34 1.93 0.00 0.02 0.00
C -0.93 -0.89 1.01 -1.05 -3.16 2.01
C 0.21 -0.91 0.22 -0.04 -0.18 0.09
H 2.06 -1.83 -1.84 0.01 0.01 0.00
H 3.49 -0.81 -2.12 0.01 0.00 0.00
H 3.03 -1.29 -0.47 0.00 0.00 0.00
H 0.13 2.25 -0.99 0.00 -0.01 0.00
H -1.94 2.30 0.42 0.00 -0.01 0.01
H -1.31 -1.92 1.69 1.23 3.47 -2.26
H 0.80 -1.81 0.18 0.00 0.02 -0.01

Nc1ccc([C@H](CCO)N=O)cc1

25
positions, forces
N 1.82 0.54 -3.65 0.01 -0.04 0.00
C 1.36 0.38 -2.34 -0.01 0.03 -0.03
C 1.47 -0.85 -1.69 0.01 -0.05 0.01
C 1.07 -0.98 -0.37 0.01 0.01 -0.03
C 0.55 0.10 0.34 0.02 -0.13 0.07
C 0.10 -0.05 1.77 0.60 -2.11 0.76
C -1.38 0.19 1.98 0.02 -0.11 0.03
C -2.22 -0.81 1.23 0.02 -0.01 0.01
O -1.87 -2.11 1.70 -0.04 -0.02 -0.02
N 0.98 0.86 2.58 0.01 -0.05 0.02
O 0.40 1.79 3.09 -0.01 -0.05 -0.02
C 0.45 1.33 -0.31 -0.01 0.01 0.00
C 0.84 1.47 -1.63 0.01 0.01 0.00
H 1.84 -0.31 -4.19 0.00 0.03 0.01
H 1.38 1.29 -4.15 0.00 0.01 0.00
H 1.87 -1.70 -2.22 -0.01 0.01 0.01
H 1.16 -1.94 0.12 0.00 0.01 0.00
H 0.40 -1.15 2.15 -0.65 2.41 -0.81
H -1.65 1.20 1.66 0.01 0.02 -0.01
H -1.61 0.13 3.05 0.01 0.01 -0.01
H -3.28 -0.62 1.41 -0.01 0.00 0.00
H -2.03 -0.73 0.16 0.00 0.00 0.00
H -2.41 -2.76 1.23 0.01 0.02 0.01
H 0.06 2.19 0.22 0.00 0.01 0.00
H 0.77 2.44 -2.11 0.00 -0.01 0.00